**Tautomeric equilibria (computed, isolated molecules, 298.15 K, machine-learned potential, ±1.9 kJ/mol)**

{"tautomer_a": "N=C(CC1CO1)OC=CO", "tautomer_b": "N=C(CC1CO1)OCC=O", "delta_h_a_to_b_kj_per_mol": -25.2, "delta_g_a_to_b_kj_per_mol": -28.0}